Geometry, calculated (gas phase, Å, at the energy minimum)

O=C(O)CCC(=O)C(F)F, C5H6F2O3

Rotational constants (GHz): 2.976, 0.672, 0.644

16
O=C(O)CCC(=O)C(F)F C5H6F2O3
O -0.42 -0.77 -2.03
C 0.73 -0.76 -1.68
O 1.75 -0.79 -2.55
C 1.21 -0.75 -0.26
C 0.07 -0.48 0.71
C -0.44 0.93 0.59
O 0.06 1.78 -0.11
C -1.65 1.29 1.45
F -1.28 1.22 2.76
F -2.65 0.40 1.26
H 1.36 -0.81 -3.43
H 2.00 -0.01 -0.16
H 1.65 -1.73 -0.06
H 0.38 -0.63 1.74
H -0.77 -1.16 0.53
H -2.01 2.30 1.23

NC1(F)CCCCCC1, C7H14FN

Rotational constants (GHz): 2.468, 1.317, 1.085

23
NC1(F)CCCCCC1 C7H14FN
N -2.23 0.82 -0.96
C -1.38 0.45 0.12
F -2.08 0.58 1.36
C -1.03 -1.03 0.04
C 0.15 -1.35 -0.88
C 1.50 -1.28 -0.16
C 1.97 0.11 0.22
C 0.98 0.95 1.03
C -0.21 1.42 0.20
H -3.08 0.27 -0.94
H -2.47 1.80 -0.91
H -0.81 -1.38 1.04
H -1.92 -1.56 -0.29
H 0.14 -0.68 -1.75
H 0.02 -2.36 -1.27
H 2.26 -1.74 -0.80
H 1.43 -1.90 0.74
H 2.90 0.01 0.79
H 2.23 0.67 -0.68
H 0.63 0.40 1.91
H 1.50 1.83 1.40
H 0.12 1.63 -0.82
H -0.62 2.34 0.61

C=CO[C@H](S)/C=C/c1ccco1, C9H10O2S

Rotational constants (GHz): 2.115, 0.320, 0.306

22
C=CO[C@H](S)/C=C/c1ccco1 C9H10O2S
C -2.27 3.66 0.49
C -1.09 3.56 -0.13
O -0.20 2.53 -0.07
C -0.56 1.41 0.70
S -0.40 1.71 2.50
C 0.31 0.28 0.27
C -0.19 -0.91 -0.11
C 0.61 -2.04 -0.51
C 0.26 -3.29 -0.93
C 1.49 -3.98 -1.20
C 2.48 -3.10 -0.91
O 1.97 -1.91 -0.49
H -2.66 2.93 1.18
H -2.86 4.55 0.31
H -0.72 4.33 -0.78
H -1.61 1.17 0.55
H 0.92 1.51 2.53
H 1.38 0.46 0.28
H -1.26 -1.07 -0.13
H -0.74 -3.66 -1.04
H 1.61 -4.99 -1.55
H 3.55 -3.16 -0.95

C=CO[C@H](S)/C=C\c1ccco1, C9H10O2S

Rotational constants (GHz): 1.499, 0.434, 0.423

22
C=CO[C@H](S)/C=C\c1ccco1 C9H10O2S
C -2.24 -1.05 2.26
C -1.34 -2.03 2.21
O -0.35 -2.22 1.29
C -0.28 -1.30 0.22
S -1.50 -1.66 -1.09
C 1.08 -1.44 -0.37
C 1.81 -0.45 -0.90
C 1.40 0.93 -1.05
C 0.21 1.59 -1.14
C 0.52 2.98 -1.30
C 1.88 3.06 -1.31
O 2.43 1.83 -1.16
H -2.94 -1.05 3.08
H -2.31 -0.25 1.54
H -1.30 -2.81 2.95
H -0.43 -0.28 0.59
H -2.58 -1.56 -0.31
H 1.49 -2.44 -0.33
H 2.81 -0.67 -1.25
H -0.76 1.14 -1.15
H -0.17 3.79 -1.41
H 2.57 3.88 -1.40

NC(=O)[C@](O)(Cc1c[nH]nc1Br)S[C@]1(S)OCCS1, C9H12BrN3O3S3

Rotational constants (GHz): 0.434, 0.149, 0.127

31
NC(=O)[C@](O)(Cc1c[nH]nc1Br)S[C@]1(S)OCCS1 C9H12BrN3O3S3
N -2.93 0.19 -1.22
C -2.91 -0.24 0.05
O -3.90 -0.59 0.67
C -1.53 -0.34 0.75
O -1.77 -0.82 2.04
C -0.82 1.02 0.92
C -0.46 1.76 -0.32
C 0.57 1.53 -1.21
N 0.49 2.49 -2.16
N -0.53 3.36 -1.97
C -1.09 2.91 -0.85
Br -2.58 3.78 -0.15
S -0.62 -1.54 -0.32
C 0.92 -1.91 0.58
S 0.73 -2.83 2.13
O 1.68 -0.74 0.71
C 3.06 -1.08 0.72
C 3.29 -1.93 -0.52
S 1.87 -3.05 -0.53
H -2.10 0.57 -1.65
H -3.82 0.32 -1.66
H -2.72 -1.07 2.04
H -1.50 1.63 1.52
H 0.06 0.83 1.52
H 1.32 0.77 -1.22
H 1.08 2.62 -2.96
H -0.24 -2.04 2.63
H 3.30 -1.64 1.63
H 3.61 -0.14 0.70
H 3.31 -1.32 -1.42
H 4.21 -2.52 -0.44

C/N=N/CCF, C3H7FN2

Rotational constants (GHz): 8.463, 1.836, 1.634

13
C/N=N/CCF C3H7FN2
C 1.30 1.74 -1.16
N 0.24 0.74 -1.02
N -0.03 0.50 0.17
C -1.08 -0.50 0.31
C -0.59 -1.63 1.18
F 0.38 -2.35 0.51
H 2.11 1.28 -1.72
H 1.65 2.09 -0.19
H 0.90 2.56 -1.75
H -1.92 -0.02 0.82
H -1.40 -0.87 -0.67
H -1.41 -2.31 1.42
H -0.15 -1.24 2.10